## Calculated conformers (isolated molecules, atoms numbered as in the SMILES, hydrogens last, ±0.4 kJ/mol)

### Cc1snnc1C[C@@H](C#N)Cc1cnn[nH]1

conformer: shape, energy above the lowest (kJ/mol)
1: N5-C6-C7-C8 -86°; C6-C7-C8-C9 -63°; C7-C8-C11-C12 60°; C8-C11-C12-C13 93°; hydrogen bond N16-H···N5 2.09 Å, 0.00
2: N5-C6-C7-C8 -49°; C6-C7-C8-C9 -176°; C7-C8-C11-C12 -51°; C8-C11-C12-C13 118°, 10.89
3: N5-C6-C7-C8 85°; C6-C7-C8-C9 174°; C7-C8-C11-C12 -58°; C8-C11-C12-C13 -91°; hydrogen bond N16-H···N5 2.13 Å, 11.18
4: N5-C6-C7-C8 78°; C6-C7-C8-C9 61°; C7-C8-C11-C12 -57°; C8-C11-C12-C13 115°, 14.29
5: N5-C6-C7-C8 -97°; C6-C7-C8-C9 -85°; C7-C8-C11-C12 -74°; C8-C11-C12-C13 125°, 18.22

### NC(=O)[C@@H]1C[C@@H]1/N=N/C1CCCCC1

1: H15-N1-C2-O3 -159°; N1-C2-C4-C5 42°; C5-C6-N7-N8 145°; N7-N8-C9-C10 121°; N8 on C9 equatorial; hydrogen bond N1-H···N7 2.08 Å, 0.00
2: H15-N1-C2-O3 -160°; N1-C2-C4-C5 44°; C5-C6-N7-N8 143°; N7-N8-C9-C10 114°; N8 on C9 equatorial; hydrogen bond N1-H···N7 2.08 Å, 0.11
3: H15-N1-C2-O3 -9°; N1-C2-C4-C5 44°; C5-C6-N7-N8 144°; N7-N8-C9-C10 3°; N8 on C9 equatorial; hydrogen bond N1-H···N7 2.07 Å, 4.12
4: H15-N1-C2-O3 11°; N1-C2-C4-C5 -173°; C5-C6-N7-N8 22°; N7-N8-C9-C10 118°; N8 on C9 equatorial, 15.08